# Deprotonation enthalpies of CCN1CC(CO)CC1=O (calculated, isolated molecules, 298.15 K, ±0.5 kcal/mol)

ion formed: atom, deprotonation enthalpy (kcal/mol)
CCN1CC(C[O-])CC1=O: O, 365.0
CCN1CC(CO)[CH-]C1=O: C, 367.8